Computed dissociation curves (isolated molecules, molecules kept rigid in the shapes that they have in contact, zero with the same shapes far apart, ±0.4 kJ/mol)

C#CCSSC and uracil, O=c1cc[nH]c(=O)[nH]1, S···C:

distance (Å)	energy (kJ/mol)
3.06	-11.6
3.26	-22.0
3.46	-24.4
3.66	-23.0
3.86	-20.2
4.16	-15.7
4.46	-11.8
4.96	-7.2
5.46	-4.4
6.46	-1.9
7.46	-0.9
9.46	-0.3

ammonia, N and acetaldehyde, CC=O, H···O:

distance (Å)	energy (kJ/mol)
1.83	-7.5
2.03	-15.2
2.23	-16.9
2.43	-16.0
2.63	-14.1
2.93	-10.9
3.23	-8.2
3.73	-5.1
4.23	-3.3
5.23	-1.6
6.23	-0.9
8.23	-0.4

Brc1cccs1 and thiophene, c1ccsc1, Br···C:

distance (Å)	energy (kJ/mol)
3.44	-8.4
3.64	-14.5
3.84	-15.9
4.04	-15.1
4.24	-13.4
4.54	-10.6
4.84	-8.1
5.34	-5.0
5.84	-3.1
6.84	-1.3
7.84	-0.6
9.84	-0.2

CNC(=O)CBr and hydrogen sulfide, S, O···S:

distance (Å)	energy (kJ/mol)
3.07	-8.1
3.27	-16.1
3.47	-17.9
3.67	-16.9
3.87	-14.9
4.17	-11.5
4.47	-8.7
4.97	-5.3
5.47	-3.4
6.47	-1.5
7.47	-0.8
9.47	-0.3

Clc1ccc[nH]1 and methyl formate, COC=O, H···O:

distance (Å)	energy (kJ/mol)
1.54	-11.8
1.74	-28.5
1.94	-32.2
2.14	-30.3
2.34	-26.4
2.64	-20.3
2.94	-15.1
3.44	-9.3
3.94	-5.8
4.94	-2.6
5.94	-1.3
7.94	-0.5

C=C=C[N+](=O)[O-] and methane, C, C···C:

distance (Å)	energy (kJ/mol)
3.16	-2.5
3.36	-6.2
3.56	-7.0
3.76	-6.5
3.96	-5.6
4.26	-4.1
4.56	-2.9
5.06	-1.6
5.56	-0.9
6.56	-0.4
7.56	-0.2
9.56	0.0